Conformers (calculated, isolated molecules, atoms numbered as in the SMILES, hydrogens last, ±0.4 kJ/mol)

CSc1c(N)cc(C)c(Br)c1[C@H](O)Cl

conformer: shape | relative energy (kJ/mol)
1: C1-S2-C3-C4 -80°; C3-C4-N5-H18 -158°; C9-C11-C12-O13 -136°; C11-C12-O13-H25 -56° | 0.0
2: C1-S2-C3-C4 74°; C3-C4-N5-H18 28°; C9-C11-C12-O13 -134°; C11-C12-O13-H25 -59° | 3.5
3: C1-S2-C3-C4 83°; C3-C4-N5-H18 158°; C9-C11-C12-O13 50°; C11-C12-O13-H25 -55° | 6.5
4: C1-S2-C3-C4 80°; C3-C4-N5-H18 -157°; C9-C11-C12-O13 -134°; C11-C12-O13-H25 -61° | 11.1

COC(F)(CCCl)OC

1: C1-O2-C3-F4 -60°; O2-C3-C5-C6 58°; C3-C5-C6-Cl7 -177°; O2-C3-O8-C9 52° | 0.0
2: C1-O2-C3-F4 54°; O2-C3-C5-C6 -61°; C3-C5-C6-Cl7 84°; O2-C3-O8-C9 -51° | 3.9
3: C1-O2-C3-F4 57°; O2-C3-C5-C6 178°; C3-C5-C6-Cl7 180°; O2-C3-O8-C9 -61° | 4.2
4: C1-O2-C3-F4 173°; O2-C3-C5-C6 -55°; C3-C5-C6-Cl7 87°; O2-C3-O8-C9 58° | 8.8
5: C1-O2-C3-F4 63°; O2-C3-C5-C6 -60°; C3-C5-C6-Cl7 -85°; O2-C3-O8-C9 170° | 10.5

C=C[C@H](OC(=O)CCO)c1ccc(C#N)cc1

1: C1-C2-C3-O4 0°; C2-C3-O4-C5 156°; C3-O4-C5-O6 -1°; O4-C5-C7-C8 -174°; C5-C7-C8-O9 -63°; hydrogen bond O9-H···O6 2.17 Å | 0.0
2: C1-C2-C3-O4 132°; C2-C3-O4-C5 157°; C3-O4-C5-O6 -4°; O4-C5-C7-C8 171°; C5-C7-C8-O9 63°; hydrogen bond O9-H···O6 2.15 Å | 0.9
3: C1-C2-C3-O4 129°; C2-C3-O4-C5 162°; C3-O4-C5-O6 -3°; O4-C5-C7-C8 -51°; C5-C7-C8-O9 -53° | 9.2
4: C1-C2-C3-O4 1°; C2-C3-O4-C5 157°; C3-O4-C5-O6 -3°; O4-C5-C7-C8 179°; C5-C7-C8-O9 180° | 10.3